Distorted molecules, computed positions (Å), displacements from the relaxed shape (Å), forces (eV/Å, ±0.009) and work on the way back, half of force times distance (eV). Atoms in the order of the SMILES, hydrogens last

# NC(N)C(=O)NCc1ccco1

{"atoms": ["N", "C", "N", "C", "O", "N", "C", "C", "C", "C", "C", "O", "H", "H", "H", "H", "H", "H", "H", "H", "H", "H", "H"],
 "positions": [[-1.48, -3.03, 1.48], [-1.11, -2.21, 0.45], [-0.53, -2.9, -0.75], [-0.23, -1.01, 0.95], [-0.41, -0.53, 1.99], [0.68, -0.67, 0.09], [1.59, 0.5, 0.34], [0.98, 1.79, -0.31], [0.4, 2.86, 0.19], [0.16, 3.68, -0.88], [0.58, 3.13, -2.03], [1.18, 1.9, -1.64], [-2.37, -3.43, 1.4], [-1.55, -2.48, 2.33], [-2.04, -1.64, -0.03], [-1.21, -3.35, -1.22], [0.06, -3.64, -0.34], [0.74, -1.11, -0.8], [1.5, 0.6, 1.43], [2.58, 0.28, 0.09], [0.13, 3.06, 1.19], [-0.43, 4.67, -0.98], [0.71, 3.26, -3.03]],
 "displacements": [[-0.01, -0.02, -0.02], [0.04, -0.06, 0.07], [-0.03, -0.04, -0.03], [0.03, 0.02, 0.03], [0.06, 0.0, -0.02], [-0.04, -0.04, 0.01], [0.05, -0.03, -0.04], [-0.05, 0.02, -0.05], [0.04, 0.01, -0.02], [0.05, -0.02, 0.03], [-0.07, 0.06, -0.05], [-0.04, 0.01, -0.04], [-0.02, 0.05, 0.05], [0.0, -0.04, 0.0], [-0.02, 0.0, 0.02], [-0.02, -0.03, 0.07], [-0.03, -0.06, -0.01], [-0.02, -0.01, 0.01], [-0.04, -0.06, -0.03], [0.02, -0.05, 0.05], [0.07, 0.05, -0.05], [-0.03, 0.02, -0.05], [-0.01, -0.05, 0.0]],
 "forces": [[0.63, -0.59, 2.95], [-1.36, 2.73, -4.09], [2.77, 1.52, 3.22], [-0.75, -3.64, -3.01], [-0.94, 1.98, 4.42], [3.14, 2.16, -1.4], [-4.22, 0.56, 0.68], [3.03, -3.45, -0.31], [-0.67, 0.36, 1.49], [-2.57, 4.79, -3.25], [1.38, -2.93, 3.49], [-0.69, 0.51, -0.35], [-1.22, -0.75, -0.61], [0.43, -0.07, -0.04], [1.43, -0.79, 0.75], [-2.59, -1.49, -1.7], [-0.09, 0.26, -0.37], [-0.25, -0.49, -0.37], [0.33, 0.32, -0.23], [1.33, -0.19, -0.78], [-0.13, -0.02, 0.97], [1.14, -1.76, 0.88], [-0.14, 0.98, -2.34]],
 "work": [[0.03], [0.25], [0.12], [0.09], [0.07], [0.11], [0.13], [0.1], [0.03], [0.16], [0.22], [-0.02], [0.02], [0.0], [0.01], [0.01], [0.0], [0.0], [0.01], [0.0], [0.03], [0.06], [0.02]]}

Sum of the work: 1.46 eV. Energy above the relaxed shape: 1.44 eV

# C=C/C=C(\OC(C)=O)C(=O)C(F)F

{"atoms": ["C", "C", "C", "C", "O", "C", "C", "O", "C", "O", "C", "F", "F", "H", "H", "H", "H", "H", "H", "H", "H"],
 "positions": [[2.42, 2.92, 0.9], [1.65, 1.94, 0.31], [0.69, 1.14, 1.07], [-0.07, 0.18, 0.6], [-0.07, -0.03, -0.8], [-0.03, -1.37, -1.19], [-0.14, -1.42, -2.68], [0.01, -2.26, -0.45], [-0.93, -0.59, 1.51], [-0.75, -0.62, 2.67], [-2.22, -1.31, 0.98], [-2.57, -0.78, -0.23], [-3.23, -1.1, 1.87], [2.35, 3.09, 1.94], [3.06, 3.53, 0.3], [1.67, 1.76, -0.76], [0.65, 1.29, 2.19], [0.07, -2.4, -2.98], [-1.06, -1.05, -3.04], [0.65, -0.72, -3.1], [-2.07, -2.37, 0.87]],
 "displacements": [[0.04, 0.0, 0.03], [0.02, -0.02, -0.01], [-0.04, 0.0, -0.03], [-0.01, 0.0, 0.0], [0.0, 0.0, -0.03], [0.0, -0.05, 0.0], [-0.03, -0.03, 0.0], [-0.03, -0.01, -0.02], [0.03, -0.01, 0.0], [0.01, 0.0, -0.03], [0.0, -0.02, 0.0], [0.04, 0.0, -0.01], [0.0, -0.02, 0.02], [0.01, -0.02, 0.0], [0.0, 0.01, 0.02], [-0.01, -0.02, -0.01], [-0.01, -0.02, 0.03], [0.02, 0.02, 0.02], [0.03, 0.0, -0.04], [0.02, 0.01, 0.03], [-0.02, -0.01, 0.0]],
 "forces": [[-1.42, -1.73, -1.46], [0.26, 0.95, 0.56], [1.8, 1.69, 2.42], [-0.5, -0.94, -1.94], [0.05, -0.73, 0.84], [-0.81, 3.41, -2.13], [1.87, 1.87, 0.04], [0.32, -2.45, 2.19], [-1.57, -0.45, -1.77], [0.54, -0.08, 2.23], [0.21, 0.5, 0.22], [-0.29, -0.18, 0.46], [0.54, 0.03, -0.71], [-0.01, 0.18, 0.83], [0.39, 0.21, -0.18], [0.17, 0.16, 0.26], [-0.03, -0.14, -1.55], [0.11, -1.42, -0.66], [-0.83, 0.09, -0.01], [-0.75, -0.82, 0.4], [-0.03, -0.15, -0.04]],
 "work": [[0.05], [0.01], [0.07], [0.0], [0.01], [0.09], [0.06], [0.01], [0.02], [0.03], [0.01], [0.01], [0.01], [0.0], [0.0], [0.0], [0.02], [0.02], [0.01], [0.01], [0.0]]}

Sum of the work: 0.44 eV. Energy above the relaxed shape: 0.41 eV

# CC(=O)N/C=C\C(=O)OC[Si](C)(C)C

{"atoms": ["C", "C", "O", "N", "C", "C", "C", "O", "O", "C", "Si", "C", "C", "C", "H", "H", "H", "H", "H", "H", "H", "H", "H", "H", "H", "H", "H", "H", "H", "H", "H"],
 "positions": [[4.62, 0.76, -2.18], [3.52, 0.13, -2.96], [3.6, -0.36, -4.0], [2.32, 0.29, -2.32], [1.07, -0.21, -2.83], [-0.05, -0.16, -2.33], [-0.29, 0.45, -0.99], [0.53, 1.11, -0.37], [-1.58, 0.5, -0.7], [-1.98, 1.12, 0.62], [-1.92, -0.25, 1.95], [-0.24, -1.03, 1.96], [-3.18, -1.52, 1.6], [-2.17, 0.67, 3.55], [4.32, 1.51, -1.5], [5.31, 1.11, -2.82], [5.12, -0.1, -1.64], [2.12, 0.75, -1.46], [1.26, -0.66, -3.86], [-0.98, -0.58, -2.84], [-1.28, 2.0, 0.77], [-2.96, 1.53, 0.53], [-0.03, -1.53, 0.93], [-0.18, -1.86, 2.74], [0.53, -0.39, 2.14], [-3.22, -2.22, 2.38], [-3.11, -1.98, 0.58], [-4.3, -0.97, 1.56], [-3.16, 1.27, 3.51], [-1.41, 1.33, 3.81], [-2.21, -0.05, 4.43]],
 "displacements": [[-0.02, 0.05, 0.0], [0.02, 0.0, 0.0], [-0.03, 0.07, 0.02], [0.06, 0.03, 0.03], [-0.05, 0.05, 0.07], [0.05, 0.01, 0.02], [0.03, -0.06, 0.08], [-0.02, 0.06, 0.04], [0.03, 0.03, 0.01], [-0.05, 0.05, 0.04], [-0.01, -0.02, 0.0], [0.01, 0.06, -0.01], [0.08, -0.05, 0.0], [0.05, 0.01, -0.01], [0.0, 0.03, -0.02], [-0.06, -0.01, 0.05], [0.0, -0.01, -0.02], [-0.04, 0.01, 0.01], [-0.02, 0.11, -0.02], [-0.03, 0.02, 0.0], [-0.04, 0.11, 0.0], [-0.03, 0.05, 0.09], [0.04, 0.08, -0.1], [0.04, -0.03, -0.03], [-0.03, -0.01, 0.02], [0.05, 0.05, 0.04], [0.01, -0.06, -0.04], [-0.05, 0.02, -0.05], [0.01, 0.08, -0.03], [0.02, -0.05, 0.04], [0.04, 0.0, 0.04]],
 "forces": [[-0.34, -3.28, 1.83], [-1.23, 3.49, 5.03], [0.9, -2.93, -5.43], [-3.59, -1.09, -0.25], [9.88, -0.99, -5.94], [-8.68, -0.37, 3.96], [-0.36, 1.75, -1.24], [0.72, -0.58, 0.39], [-1.57, -0.24, 1.09], [2.28, 0.25, -0.53], [0.85, 1.04, -0.03], [-1.22, -3.57, -1.31], [-3.53, 1.95, -1.74], [-2.89, -1.17, 0.96], [-0.51, 0.65, 0.78], [2.37, 1.32, -2.25], [-0.47, 1.03, -0.24], [0.85, 0.58, 0.92], [-0.48, 0.62, 1.63], [1.49, 0.64, 0.69], [-0.72, -1.19, 0.11], [-0.62, -0.05, -0.62], [-0.37, 0.67, 1.71], [-0.18, 0.93, -0.99], [1.95, 1.82, 0.47], [-0.12, -1.1, 0.72], [0.2, 0.16, 0.88], [2.84, -1.38, 0.22], [1.42, -1.02, 0.22], [1.43, 1.24, 0.07], [-0.3, 0.78, -1.09]],
 "work": [[0.08], [0.01], [0.17], [0.13], [0.48], [0.18], [0.11], [0.02], [0.02], [0.06], [0.01], [0.11], [0.19], [0.08], [0.0], [0.13], [0.0], [0.01], [-0.02], [0.02], [0.05], [0.02], [0.07], [0.0], [0.03], [0.02], [0.02], [0.09], [0.04], [0.02], [0.03]]}

Sum of the work: 2.17 eV. Energy above the relaxed shape: 2.22 eV